Computed conformers (isolated molecules, atoms numbered as in the SMILES, hydrogens last, machine-learned potential, ±0.1 kcal/mol):

OCc1cccc(C(F)(F)F)c1:

| conformer | shape | energy above the lowest (kcal/mol) |
| --- | --- | --- |
| 1 | H13-O1-C2-C3 60°; O1-C2-C3-C4 -145°; C6-C7-C8-F9 -146° | 0.00 |
| 2 | H13-O1-C2-C3 179°; O1-C2-C3-C4 -1°; C6-C7-C8-F9 26° | 0.45 |
| 3 | H13-O1-C2-C3 -179°; O1-C2-C3-C4 -178°; C6-C7-C8-F9 -143° | 0.54 |

OCc1cccc(C2CCC2)c1:

| conformer | shape | energy above the lowest (kcal/mol) |
| --- | --- | --- |
| 1 | H13-O1-C2-C3 -55°; O1-C2-C3-C4 134°; C6-C7-C8-C9 123° | 0.00 |
| 2 | H13-O1-C2-C3 53°; O1-C2-C3-C4 -131°; C6-C7-C8-C9 -52° | 0.03 |
| 3 | H13-O1-C2-C3 -3°; O1-C2-C3-C4 -89°; C6-C7-C8-C9 -144° | 1.05 |
| 4 | H13-O1-C2-C3 -175°; O1-C2-C3-C4 27°; C6-C7-C8-C9 -53° | 1.18 |
| 5 | H13-O1-C2-C3 174°; O1-C2-C3-C4 -27°; C6-C7-C8-C9 -38° | 1.31 |

OCc1cccc([SiH3])c1:

| conformer | shape | energy above the lowest (kcal/mol) |
| --- | --- | --- |
| 1 | H10-O1-C2-C3 -56°; O1-C2-C3-C4 135° | 0.00 |
| 2 | H10-O1-C2-C3 173°; O1-C2-C3-C4 -28° | 0.81 |
| 3 | H10-O1-C2-C3 -172°; O1-C2-C3-C4 -157° | 0.87 |

Oc1cccc(-c2ccncc2)c1:

| conformer | shape | energy above the lowest (kcal/mol) |
| --- | --- | --- |
| 1 | H14-O1-C2-C3 -1°; C5-C6-C7-C8 36° | 0.00 |
| 2 | H14-O1-C2-C3 -179°; C5-C6-C7-C8 -142° | 0.03 |

Oc1cccc(C(F)F)c1:

| conformer | shape | energy above the lowest (kcal/mol) |
| --- | --- | --- |
| 1 | H11-O1-C2-C3 -179°; C5-C6-C7-F8 37° | 0.00 |
| 2 | H11-O1-C2-C3 1°; C5-C6-C7-F8 -145° | 0.19 |

Oc1cccc(CCl)c1:

| conformer | shape | energy above the lowest (kcal/mol) |
| --- | --- | --- |
| 1 | H10-O1-C2-C3 179°; C5-C6-C7-Cl8 -97° | 0.00 |
| 2 | H10-O1-C2-C3 -1°; C5-C6-C7-Cl8 84° | 0.06 |